Bonds broken and formed (calculated, gas phase, 298.15 K, bond dissociation enthalpies in kJ/mol, ±1.7 kJ/mol):

CC1C=N1 + N -> CN + C1=NC1
Broken: C-C in CC1C=N1 395.0, N-H in N 448.6
Formed: C-N in CN 352.4, C-H in C1=NC1 431.9
ΔH = 843.6 - 784.3 = 59.3 kJ/mol